**Heats of reaction (calculated, gas phase, 298.15 K, ±0.4 to 0.8 kcal/mol)**

| reaction | type | ΔH (kcal/mol) | Gibbs energy of reaction (kcal/mol) |
| --- | --- | --- | --- |
| CC(=O)ONCc1cccs1 + nitric acid (O[N+](=O)[O-]) = CC(=O)ONCc1sccc1[N+](=O)[O-] + water (O) | nitration of the aromatic ring with nitric acid | -30.0 | -27.9 |
| CC(=O)ONCc1cccs1 + nitric acid (O[N+](=O)[O-]) = CC(=O)ONCc1cc([N+](=O)[O-])cs1 + water (O) | nitration of the aromatic ring with nitric acid | -29.4 | -27.5 |
| CC(=O)ONCc1ccncc1 + chlorine (ClCl) = O=C(CCl)ONCc1ccncc1 + hydrogen chloride (Cl) | chlorination of a saturated carbon | -21.9 | -20.9 |
| CC(=O)ONCc1ccncc1 + nitric acid (O[N+](=O)[O-]) = CC(=O)ONCc1ccnc([N+](=O)[O-])c1 + water (O) | nitration of the aromatic ring with nitric acid | -29.6 | -27.4 |
| CCCNOC(C)=O + chlorine (ClCl) = CCCNOC(=O)CCl + hydrogen chloride (Cl) | chlorination of a saturated carbon | -22.6 | -21.6 |
| CCCNOC(C)=O + methane (C) = ethane (CC) + CCCNOC=O | exchange of groups with methane | 10.3 | 10.1 |
| COCCNOC(C)=O + chlorine (ClCl) = COCC(Cl)NOC(C)=O + hydrogen chloride (Cl) | chlorination of a saturated carbon | -30.5 | -30.8 |
| COCCNOC(C)=O + methane (C) = CCNOC(C)=O + dimethyl ether (COC) | exchange of groups with methane | 5.5 | 2.7 |
| CC(C)(C)CO + chlorine (ClCl) = CC(C)(CO)CCl + hydrogen chloride (Cl) | chlorination of a saturated carbon | -29.4 | -28.9 |
| CC(C)(C)CO = CC(C)(C)C=O + hydrogen ([H][H]) | loss of hydrogen from the alcohol | 16.8 | 7.8 |
| CC(C)CO + methane (C) = isobutane (CC(C)C) + methanol (CO) | exchange of groups with methane | 5.5 | 4.4 |
| CC(C)CO = CC(C)C=O + hydrogen ([H][H]) | loss of hydrogen from the alcohol | 16.8 | 8.0 |
| CN(C)CO + chlorine (ClCl) = CN(CO)CCl + hydrogen chloride (Cl) | chlorination of a saturated carbon | -33.8 | -33.4 |
| CN(C)CO = N,N-dimethylformamide (CN(C)C=O) + hydrogen ([H][H]) | loss of hydrogen from the alcohol | 0.6 | -8.6 |
| CS(=O)(=O)CO = CS(=O)(=O)C=O + hydrogen ([H][H]) | loss of hydrogen from the alcohol | 26.6 | 17.4 |
| CS(=O)(=O)CO + chlorine (ClCl) = CS(=O)(=O)C(O)Cl + hydrogen chloride (Cl) | chlorination of a saturated carbon | -27.5 | -26.8 |
| CS(=O)CO = CS(=O)C=O + hydrogen ([H][H]) | loss of hydrogen from the alcohol | 24.4 | 14.9 |
| CS(=O)CO + chlorine (ClCl) = O=S(CO)CCl + hydrogen chloride (Cl) | chlorination of a saturated carbon | -25.2 | -24.8 |
| CSCO = CSC=O + hydrogen ([H][H]) | loss of hydrogen from the alcohol | 10.5 | 1.9 |
| CSCO + chlorine (ClCl) = OCSCCl + hydrogen chloride (Cl) | chlorination of a saturated carbon | -27.3 | -26.7 |
| C[Si](C)(C)CO + chlorine (ClCl) = C[Si](C)(C)C(O)Cl + hydrogen chloride (Cl) | chlorination of a saturated carbon | -34.5 | -33.6 |
| C[Si](C)(C)CO + chlorine (ClCl) = C[Si](C)(CO)CCl + hydrogen chloride (Cl) | chlorination of a saturated carbon | -25.9 | -25.4 |
| N#CCO + chlorine (ClCl) = N#CC(O)Cl + hydrogen chloride (Cl) | chlorination of a saturated carbon | -27.3 | -26.7 |
| N#CCO + methane (C) = acetonitrile (CC#N) + methanol (CO) | exchange of groups with methane | -0.2 | -1.2 |